# Conformers of CN(C)[C@@H]1CC[C@H](CCl)C1 (computed, isolated molecules, atoms numbered as in the SMILES, hydrogens last, machine-learned potential, ±0.1 kcal/mol)

conformer: shape | ΔE (kcal/mol)
1: C1-N2-C4-C5 176°; C6-C7-C8-Cl9 178° | 0.00
2: C1-N2-C4-C5 -61°; C6-C7-C8-Cl9 64° | 0.04
3: C1-N2-C4-C5 -76°; C6-C7-C8-Cl9 -57° | 1.67
4: C1-N2-C4-C5 67°; C6-C7-C8-Cl9 -58° | 1.78
5: C1-N2-C4-C5 -164°; C6-C7-C8-Cl9 63° | 1.95